Electron affinities of radicals, computed (gas phase, 298.15 K, from a machine-learned potential, ±1.8 kJ/mol):

radical	anion	electron affinity (kJ/mol)
[CH2]C(=O)ON=CBr	[CH2-]C(=O)ON=CBr	218.2